**Calculated interaction energies of C=C and NO, C···H (gas phase, molecules kept rigid in the shapes that they have in contact, zero with the same shapes far apart, ±0.1 kcal/mol)**

| distance (Å) | interaction energy (kcal/mol) |
| --- | --- |
| 2.03 | -1.3 |
| 2.23 | -3.0 |
| 2.43 | -3.4 |
| 2.63 | -3.2 |
| 2.83 | -2.7 |
| 3.13 | -2.0 |
| 3.43 | -1.4 |
| 3.93 | -0.8 |
| 4.43 | -0.4 |
| 5.43 | -0.1 |
| 6.43 | -0.1 |
| 8.43 | 0.0 |